## Proton affinities of Nc1cccc(F)c1C=NO, computed (gas phase, 298.15 K, ±0.5 kcal/mol)

| ion formed | atom | proton affinity (kcal/mol) |
| --- | --- | --- |
| Nc1cccc(F)c1C=[NH+]O | N | 213.6 |
| [NH3+]c1cccc(F)c1C=NO | N | 212.8 |
| Nc1cccc(F)c1C=N[OH2+] | O | 183.4 |